Electron affinities of radicals (calculated, isolated molecules, 298.15 K, ±2 kJ/mol)

| radical | anion | electron affinity (kJ/mol) |
| --- | --- | --- |
| CC(=O)OC1CCC([NH])C1 | CC(=O)OC1CCC([NH-])C1 | 103.2 |
| [CH2]C(=O)OC1CCC(N)C1 | [CH2-]C(=O)OC1CCC(N)C1 | 180.4 |
| [CH2]C(=O)Nc1csc(C=C)n1 | C=Cc1nc(NC([CH2-])=O)cs1 | 189.6 |
| C=Cc1nc([N]C(C)=O)cs1 | C=Cc1nc([N-]C(C)=O)cs1 | 270.6 |